# Conformers, computed (gas phase, atoms numbered as in the SMILES, hydrogens last, machine-learned potential, ±0.1 kcal/mol)

## COc1ccc(/C=C\[C@@H](O)OC(C)=O)cc1

conformer	shape	relative energy (kcal/mol)
1	C1-O2-C3-C4 -2°; C5-C6-C7-C8 37°; C7-C8-C9-O10 144°; C8-C9-O10-H25 -171°; C8-C9-O11-C12 176°; hydrogen bond O10-H···O14 2.15 Å	0.00
2	C1-O2-C3-C4 -180°; C5-C6-C7-C8 37°; C7-C8-C9-O10 144°; C8-C9-O10-H25 -171°; C8-C9-O11-C12 176°; hydrogen bond O10-H···O14 2.14 Å	0.09
3	C1-O2-C3-C4 0°; C5-C6-C7-C8 146°; C7-C8-C9-O10 101°; C8-C9-O10-H25 -175°; C8-C9-O11-C12 175°; hydrogen bond O10-H···O14 2.11 Å	0.10

## COc1ccc(/C=C/[C@@H](O)OC(F)(F)F)cc1

conformer	shape	relative energy (kcal/mol)
1	C1-O2-C3-C4 0°; C5-C6-C7-C8 174°; C7-C8-C9-O10 -127°; C8-C9-O10-H26 48°; C8-C9-O11-C12 147°	0.00
2	C1-O2-C3-C4 -180°; C5-C6-C7-C8 9°; C7-C8-C9-O10 20°; C8-C9-O10-H26 50°; C8-C9-O11-C12 152°	0.02
3	C1-O2-C3-C4 -179°; C5-C6-C7-C8 6°; C7-C8-C9-O10 128°; C8-C9-O10-H26 -176°; C8-C9-O11-C12 150°	0.10
4	C1-O2-C3-C4 -1°; C5-C6-C7-C8 -5°; C7-C8-C9-O10 -125°; C8-C9-O10-H26 48°; C8-C9-O11-C12 147°	0.25
5	C1-O2-C3-C4 0°; C5-C6-C7-C8 7°; C7-C8-C9-O10 126°; C8-C9-O10-H26 -176°; C8-C9-O11-C12 150°	0.26